Computed reaction enthalpies from bond strengths (gas phase, 298.15 K, bond dissociation enthalpies in kJ/mol, ±2 kJ/mol):

COc1ccc(C(O)Cl)cc1 + ammonia, N → hydroxylamine, NO + COc1ccc(CCl)cc1
Broken: O-C in COc1ccc(C(O)Cl)cc1 351, N-H in ammonia, N 449
Formed: O-N in hydroxylamine, NO 266, C-H in COc1ccc(CCl)cc1 361
ΔH = 800 - 627 = 173 kJ/mol